# Computed tautomers (gas phase, 298.15 K, machine-learned potential, ±0.6 kcal/mol)

tautomer A	tautomer B	ΔH (A to B) (kcal/mol)	ΔG (A to B) (kcal/mol)	B at equilibrium (%)
C=Cc1nc2cc(CC)ccc2[nH]1	C=Cc1nc2ccc(CC)cc2[nH]1	-0.2	-0.2	58
CC=C1N=c2ccc(CC)cc2=N1	C=Cc1nc2ccc(CC)cc2[nH]1	-20.7	-20.7	>99
C=Cc1nc2cc(CN)ccc2[nH]1	C=Cc1nc2ccc(CN)cc2[nH]1	-0.2	-0.3	63
CC=C1N=c2ccc(CN)cc2=N1	C=Cc1nc2ccc(CN)cc2[nH]1	-20.7	-20.8	>99